**Enthalpies of isomers, calculated (isolated molecules, 298.15 K)**

**C9H12N2O2Si (±0.01 eV)**

isomer: enthalpy above the lowest of these (eV)
Nc1ccc(/C=N/OC(=O)C[SiH3])cc1: 0.000
Nc1ccc(/C=N\OC(=O)C[SiH3])cc1: 0.065

**C11H20O2 (±0.01 eV)**

C=C[C@H](CO)OC/C=C/C(C)(C)C: 0.000
C=C[C@H](CO)OC/C=C\C(C)(C)C: 0.211

**C9H10FNO (±0.02 eV)**

CC(=O)NCc1ccc(F)cc1: 0.000
Nc1ccc(/C=C/[C@H](O)F)cc1: 0.651
C/N=C(/CF)Oc1ccccc1: 1.403
N/C=C\OCc1ccc(F)cc1: 1.509
COc1ccc([C@H]2N[C@@H]2F)cc1: 2.001